## Conformers, calculated (isolated molecules, atoms numbered as in the SMILES, hydrogens last, ±0.4 kJ/mol)

### O=C(/C=C\CCl)OCCCO

{"conformer": "1", "shape": "O1-C2-C3-C4 -13°; C3-C4-C5-Cl6 -136°; O1-C2-O7-C8 -1°; C2-O7-C8-C9 95°; O7-C8-C9-C10 -66°; hydrogen bond O11-H···O1 2.00 Å", "relative_energy_kj_per_mol": 0.0}
{"conformer": "2", "shape": "O1-C2-C3-C4 167°; C3-C4-C5-Cl6 -125°; O1-C2-O7-C8 0°; C2-O7-C8-C9 -95°; O7-C8-C9-C10 66°; hydrogen bond O11-H···O1 2.00 Å", "relative_energy_kj_per_mol": 6.9}
{"conformer": "3", "shape": "O1-C2-C3-C4 176°; C3-C4-C5-Cl6 122°; O1-C2-O7-C8 2°; C2-O7-C8-C9 -96°; O7-C8-C9-C10 65°; hydrogen bond O11-H···O1 2.00 Å", "relative_energy_kj_per_mol": 7.6}
{"conformer": "4", "shape": "O1-C2-C3-C4 -11°; C3-C4-C5-Cl6 -140°; O1-C2-O7-C8 0°; C2-O7-C8-C9 -83°; O7-C8-C9-C10 -62°", "relative_energy_kj_per_mol": 11.3}
{"conformer": "5", "shape": "O1-C2-C3-C4 -11°; C3-C4-C5-Cl6 -139°; O1-C2-O7-C8 0°; C2-O7-C8-C9 178°; O7-C8-C9-C10 64°", "relative_energy_kj_per_mol": 11.6}

### O=C(/C=C/CCl)OCCF

{"conformer": "1", "shape": "O1-C2-C3-C4 -2°; C3-C4-C5-Cl6 117°; O1-C2-O7-C8 0°; C2-O7-C8-C9 -81°; O7-C8-C9-F10 -66°", "relative_energy_kj_per_mol": 0.0}
{"conformer": "2", "shape": "O1-C2-C3-C4 2°; C3-C4-C5-Cl6 -118°; O1-C2-O7-C8 0°; C2-O7-C8-C9 -81°; O7-C8-C9-F10 -67°", "relative_energy_kj_per_mol": 0.2}
{"conformer": "3", "shape": "O1-C2-C3-C4 1°; C3-C4-C5-Cl6 1°; O1-C2-O7-C8 0°; C2-O7-C8-C9 -178°; O7-C8-C9-F10 70°", "relative_energy_kj_per_mol": 0.4}
{"conformer": "4", "shape": "O1-C2-C3-C4 0°; C3-C4-C5-Cl6 -120°; O1-C2-O7-C8 -1°; C2-O7-C8-C9 179°; O7-C8-C9-F10 69°", "relative_energy_kj_per_mol": 1.3}
{"conformer": "5", "shape": "O1-C2-C3-C4 -179°; C3-C4-C5-Cl6 -117°; O1-C2-O7-C8 1°; C2-O7-C8-C9 -81°; O7-C8-C9-F10 -66°", "relative_energy_kj_per_mol": 1.6}

18
O=C(/C=C/CCl)OCCF conformer 1, 0.0 kJ/mol
O 0.55 -0.07 -1.40
C 0.25 0.20 -0.26
C -1.13 0.37 0.24
C -2.17 0.27 -0.59
C -3.58 0.42 -0.15
Cl -4.32 1.83 -0.97
O 1.14 0.39 0.73
C 2.51 0.25 0.35
C 2.93 -1.19 0.29
F 2.91 -1.74 1.56
H -1.25 0.59 1.29
H -1.98 0.06 -1.64
H -3.65 0.60 0.92
H -4.18 -0.44 -0.43
H 3.07 0.78 1.11
H 2.67 0.71 -0.62
H 3.95 -1.26 -0.09
H 2.27 -1.77 -0.34

18
O=C(/C=C/CCl)OCCF conformer 2, 0.2 kJ/mol
O 0.35 -1.28 -0.76
C -0.16 -0.25 -0.38
C -0.83 -0.04 0.92
C -0.88 -1.04 1.81
C -1.55 -0.91 3.13
Cl -0.36 -1.15 4.44
O -0.19 0.88 -1.11
C 0.44 0.80 -2.39
C 1.93 0.94 -2.29
F 2.26 2.22 -1.89
H -1.26 0.93 1.11
H -0.42 -1.99 1.57
H -2.31 -1.68 3.27
H -1.99 0.07 3.27
H 0.02 1.62 -2.97
H 0.20 -0.15 -2.86
H 2.38 0.77 -3.27
H 2.35 0.24 -1.57

18
O=C(/C=C/CCl)OCCF conformer 3, 0.4 kJ/mol
O 1.25 -1.27 -0.24
C 0.40 -0.42 -0.07
C 0.33 0.52 1.07
C 1.27 0.49 2.00
C 1.36 1.36 3.21
Cl 0.02 2.51 3.37
O -0.63 -0.23 -0.91
C -0.64 -1.10 -2.05
C -1.82 -0.73 -2.90
F -1.60 0.49 -3.50
H -0.50 1.22 1.09
H 2.07 -0.24 1.90
H 2.28 1.94 3.19
H 1.36 0.75 4.11
H -0.73 -2.14 -1.71
H 0.29 -1.00 -2.60
H -2.73 -0.66 -2.30
H -1.96 -1.48 -3.68

18
O=C(/C=C/CCl)OCCF conformer 4, 1.3 kJ/mol
O 1.16 -1.16 0.68
C 0.35 -0.38 0.24
C 0.40 1.09 0.39
C 1.41 1.66 1.05
C 1.51 3.13 1.24
Cl 3.02 3.75 0.51
O -0.74 -0.75 -0.45
C -0.86 -2.17 -0.66
C -2.12 -2.41 -1.43
F -1.99 -1.93 -2.72
H -0.39 1.66 -0.07
H 2.19 1.04 1.47
H 1.56 3.39 2.30
H 0.68 3.66 0.78
H -0.90 -2.67 0.31
H 0.01 -2.53 -1.20
H -2.97 -1.90 -0.97
H -2.32 -3.48 -1.48